**Reaction energies, calculated (isolated molecules, 298.15 K, ±3 kJ/mol)**

reaction: ΔH (kJ/mol) | ΔG (kJ/mol)
CC(=O)CC(=O)COO + [H][H] (hydrogen) → CC(=O)CC(O)COO: -69.4 | -32.4
FC(F)C=CCc1cccs1 + Cl (hydrogen chloride) → FC(F)C(Cl)CCc1cccs1: -65.2 | -17.2
NNC1CSCC(Cl)C1 + Cl (hydrogen chloride) → NNC1CCCSC1 + ClCl (chlorine): 130.1 | 128.0
CC(C)(CCNO)C1(CC(O)S(=O)(=O)c2nnco2)CC1 → CC(C)(CC=NO)C1(CC(O)S(=O)(=O)c2nnco2)CC1 + [H][H] (hydrogen): 38.3 | 1.5